Reaction thermochemistry (computed, gas phase, 298.15 K, ±0.8 kcal/mol)

reaction: reaction enthalpy (kcal/mol); ΔG (kcal/mol); log10 K
CCc1cc2cccc(F)c2[nH]1 + ClCl = CC(Cl)c1cc2cccc(F)c2[nH]1 + Cl: -30.2; -29.2; 21.4
CCc1cc2cccc(F)c2[nH]1 + O[N+](=O)[O-] = CCc1[nH]c2c(F)cccc2c1[N+](=O)[O-] + O: -31.7; -29.7; 21.8
CCc1cc2cccc(F)c2[nH]1 + O[N+](=O)[O-] = CCc1cc2cc([N+](=O)[O-])cc(F)c2[nH]1 + O: -31.6; -30.1; 22.1
CCc1cc2cccc(F)c2[nH]1 + ClCl = Fc1cccc2cc(CCCl)[nH]c12 + Cl: -29.0; -28.0; 20.5